## Calculated isomers of C11H14FN (gas phase, 298.15 K, ±2 kJ/mol)

isomer: ΔH relative to the lowest isomer listed (kJ/mol)
C=C(C)[C@H](N)Cc1ccc(F)cc1: 0
C/N=C(/CF)Cc1ccc(C)cc1: 10
N[C@H](Cc1ccc(F)cc1)C1CC1: 33
CN(C)C/C=C/c1cccc(F)c1: 52